# Isomers, computed (isolated molecules, 298.15 K)

## C9H16N2 (±0.2 kcal/mol)

isomer	ΔH relative to the lowest isomer listed (kcal/mol)
C=C[C@@H](N)N/C=C/C1CCC1	0.0
C=C[C@@H](N)N/C=C\C1CCC1	0.6

## C8H7FO (±0.2 kcal/mol)

isomer	ΔH relative to the lowest isomer listed (kcal/mol)
F/C=C\Oc1ccccc1	0.0
F/C=C/Oc1ccccc1	0.5

## C18H23N3O (±0.3 kcal/mol)

isomer	ΔH relative to the lowest isomer listed (kcal/mol)
CO[C@@H](CN(C)[C@H]1CCc2cncc(C)c21)c1ccncc1	0.0
CO[C@@H](CN(C)[C@@H]1CCc2cncc(C)c21)c1ccncc1	0.5

## C7H7NO2S (±0.5 kcal/mol)

isomer	ΔH relative to the lowest isomer listed (kcal/mol)
CC(=O)Nc1cscc1C=O	0.0
CSc1ccncc1C(=O)O	3.1
COC(=O)c1ccnc(S)c1	5.0
NCC(=O)C(=O)c1cccs1	20.9
C=COc1nc(C(C)=O)cs1	29.6

## C14H15NOS (±0.3 kcal/mol)

isomer	ΔH relative to the lowest isomer listed (kcal/mol)
CN(/C=C/Oc1ccccc1)Cc1cccs1	0.0
CN(/C=C\Oc1ccccc1)Cc1cccs1	0.7

## C5H7NS (±0.17 kcal/mol)

isomer	ΔH relative to the lowest isomer listed (kcal/mol)
CS/C=C\CC#N	0.0
CS/C=C/CC#N	0.1

## C10H12FN3O3S (±0.8 kcal/mol)

isomer	ΔH relative to the lowest isomer listed (kcal/mol)
O=C(Oc1nccnn1)[C@@](O)(F)[C@@H]1CCCCS1	0.0
CC(=O)[C@@]1(C)CO[C@@](F)(CSc2cnnnc2)O1	24.7
CC(=O)Nc1nc([C@@](C)(S)[N+](=O)[O-])ccc1CF	26.9
C#C[C@@H]1S[C@@]2(C(=O)O)[C@@H]([C@H]1/C=N\O)[C@@H](F)N[C@@H]2N	40.6

## C11H13NO (±0.6 kcal/mol)

isomer	ΔH relative to the lowest isomer listed (kcal/mol)
C/C(=C/C(N)=O)c1ccc(C)cc1	0.0
C/C(=C/C(N)=O)Cc1ccccc1	0.8
C/C(=C\Cc1ccccc1)C(N)=O	3.0
Cc1ccc(C[C@@H](O)CC#N)cc1	7.6
C[C@@](O)(C#N)CCc1ccccc1	10.1
CC[C@@](O)(C#N)c1ccc(C)cc1	10.4
N#CC[C@@H](O)CCc1ccccc1	10.7
CC(=O)/C=C(\C)c1ccc(N)cc1	11.5
C=CCC/C(O)=C/c1ccncc1	32.6
CC#C[C@@](N)(O)Cc1ccccc1	40.4
C/C(=C\c1ccc(N)cc1)[C@@H]1CO1	40.8
C#C[C@@](N)(O)Cc1ccc(C)cc1	42.8